## Computed geometry (gas phase, Å, at the energy minimum)

28
C7H14F2N2O2S
H -1.8939 -0.1256 -0.3348
C 0.2832 1.6532 -0.3324
O 1.2705 -2.6407 -0.6719
C 1.0305 2.9675 -0.2459
O -0.3347 -1.2974 -2.0255
F -1.9051 -4.8145 0.5598
C 0.0604 -0.6359 0.4657
H -0.6739 1.8908 1.5787
H 1.8347 0.1193 -0.6213
H 2.7420 3.7925 -1.0124
H -0.0349 1.4882 -1.3677
C 1.1068 0.4464 0.1169
S 0.0650 -1.8882 -0.7914
H 1.9540 2.8406 -2.0629
H -1.8707 -0.2371 1.4261
H -1.7715 2.1997 0.2317
C -1.3017 0.0854 0.5571
H 1.6608 0.7031 1.0215
H 0.0064 -4.2232 0.7224
H -2.0870 -2.5834 -0.5495
N 2.2221 2.9291 -1.0909
C -0.9464 1.5739 0.5682
N -1.1519 -2.9322 -0.3930
H 0.3437 3.7869 -0.4921
H 0.3110 -1.1670 1.3822
F -1.2738 -3.2268 1.8878
C -1.0020 -3.8246 0.6878
H 1.3564 3.1202 0.7859
SMILES: NC[C@@H]1CC[C@@H](S(=O)(=O)NC(F)F)C1

34
C9H18N6S
H 0.6367 1.2440 -1.3241
C -2.0205 2.0163 -0.2758
H -1.4957 2.1811 -1.2125
H -2.2624 -4.5837 -0.3292
C 1.5352 1.6658 1.8845
H -0.9102 -2.6810 -1.1377
C 2.6783 0.8286 1.2969
H 0.0828 0.4290 0.9259
H 0.5886 -0.8741 -0.8212
N -3.5354 0.2329 0.3538
C 1.1820 1.6440 -0.4689
C 2.5810 -0.4370 -0.9491
N -2.6381 -3.7267 -0.7071
N -2.4312 0.6365 -0.2427
H 1.4845 -1.6543 0.2827
N -1.6186 -0.3418 -0.6669
C 2.5301 0.9236 -0.2426
H 3.6568 1.1633 1.6365
C 0.4365 1.4570 0.8486
H 3.3399 1.5288 -0.6544
C -2.2577 -1.4517 -0.3089
H 1.8084 2.7230 1.9194
H -2.9184 2.6251 -0.2368
N 1.4731 -1.3517 -0.6831
H 2.6095 -0.2632 -2.0266
C -3.4633 -1.0976 0.3180
H 1.2414 1.3560 2.8861
H 3.5111 -0.9466 -0.6901
H 2.5654 -0.2095 1.6185
N -1.6861 -2.7013 -0.4884
H 1.3340 2.7121 -0.6355
H -4.2439 -1.7210 0.7094
S -0.9875 2.5319 1.1194
H -2.8065 -3.8577 -1.6981
SMILES: NC[C@@H]1CC[C@@H](SCn2ncc(NN)n2)C1

34
C9H18N6S
H 1.9392 1.8595 -1.7766
N 1.9628 -1.2939 0.6724
C 1.3675 -0.2086 -1.4507
N 0.2410 -2.3804 3.1093
C -2.1818 -1.1785 1.6605
C 1.6091 1.0061 -2.3731
H -0.4152 -3.1159 3.3280
H -2.2217 2.8935 1.0009
N -0.3766 -1.1358 3.4241
S -0.7006 2.3970 -0.7070
C -0.1654 -0.3109 -1.2927
C 2.0826 -0.0628 -0.1158
C 0.2446 1.3106 -2.9952
H -1.7657 0.8829 -2.2126
H 0.0462 0.6229 -3.8201
H 1.7434 -1.1145 -1.9340
H -0.4435 -0.5036 -0.2617
H 1.6119 0.7454 0.4472
H 0.4625 -2.4060 2.1163
C -2.1215 2.0353 0.3405
H 0.3284 -0.4810 3.7253
H 2.4793 -2.0376 0.2175
N -2.6847 -0.2561 0.8403
H 2.3952 -1.1681 1.5795
H -2.5565 -2.1852 1.6655
H 3.1253 0.2232 -0.2994
C -0.7382 0.9915 -1.8660
H -0.5587 -1.1367 -1.8893
H 2.3770 0.8173 -3.1215
N -2.0013 0.8376 1.1346
N -1.0531 0.6950 2.0606
H 0.1528 2.3279 -3.3730
C -1.1616 -0.5809 2.4194
H -3.0226 1.9109 -0.2535
SMILES: NC[C@@H]1CC[C@H](SCn2ncc(NN)n2)C1

36
C11H22N2O
O -0.7202 0.5095 -0.8204
N 1.2217 1.9835 1.0445
H -1.7886 -2.0758 1.0316
H 2.0455 -0.6120 1.1332
H -3.6208 -0.7002 2.0297
H -3.2070 0.9091 2.6416
H 2.5497 1.8696 -0.5575
H -1.3064 -1.4248 -1.2277
H 3.8118 -1.7053 -0.1850
C -2.9781 -0.2139 -0.6113
C 0.3978 0.2543 -1.6518
C 2.3106 -0.1349 0.1877
H -0.1619 -1.3701 0.9984
H 1.1709 1.6771 2.0076
H 4.4684 -0.0825 -0.4628
H 3.2585 1.5885 1.0097
H -2.7830 1.6998 0.3512
H 0.8004 1.2388 -1.8925
H 0.0649 -0.2047 -2.5923
C 2.7967 -0.7016 -1.8515
H 0.3630 1.6546 0.6160
C -1.2214 -1.1395 0.8983
H 2.9237 -1.5574 -2.5106
C 3.5706 -0.6969 -0.5162
C -2.9958 0.1902 1.8511
H 1.0984 -1.6169 -0.8609
C -3.3426 0.7746 0.4911
H 2.9727 0.2109 -2.4221
C -1.5157 -0.6254 -0.5082
N -1.5732 -0.1282 1.8833
C 1.4807 -0.6104 -1.0451
H -3.1603 0.2113 -1.5979
H -4.4060 1.0123 0.4478
H -3.5959 -1.1116 -0.5155
H -1.3065 -0.4440 2.8051
C 2.3774 1.3718 0.4014
SMILES: NC[C@@H]1CC[C@@H]1CO[C@@H]1CCCNC1

36
C11H22N2O
H 0.5859 -0.4591 -3.4732
H 1.1052 0.2963 -1.1862
H -1.7886 1.2531 -1.1016
C 0.4819 -1.0257 2.4609
C 1.0400 -0.2160 1.2989
H 0.0503 2.2461 2.1560
C -0.4447 -0.1091 -3.5267
H 0.2781 1.9918 -3.0776
C 0.3043 0.9409 3.8450
C -1.2529 -0.5796 -2.2989
H -1.4414 1.8497 -3.4785
H 2.1654 1.6139 1.0042
H 0.5427 1.8311 -0.5107
H 1.3158 -1.4225 3.0460
C -0.5955 1.3427 -3.0182
H 1.7234 -0.8393 0.7055
C 1.7803 1.0099 1.8264
H -0.0865 -1.8696 2.0707
H -1.4335 -2.0025 -0.7062
H -0.3936 1.4997 4.4679
N -0.3755 -0.2530 3.3498
H -0.7592 -3.8543 -2.1750
H 0.1908 -1.8506 -1.3571
N -1.0418 -2.9761 -2.5891
H 1.1189 0.6068 4.4950
O -0.0802 0.1287 0.4952
H 1.4242 2.6642 3.1743
H -0.8390 -0.3453 -4.5110
C 0.8736 1.8278 2.7400
H -1.1938 0.0313 2.8242
H -2.3157 -0.6124 -2.5559
C 0.2500 0.7928 -0.7068
C -0.8647 -1.8799 -1.6340
H 2.6494 0.6562 2.3889
C -0.9518 0.7844 -1.6187
H -2.0219 -3.0725 -2.8233
SMILES: NC[C@@H]1CC[C@@H]1CO[C@H]1CCCNC1

36
C11H22N2O
H 0.8897 -3.4798 -1.6848
H 1.1235 1.1526 -1.2679
H -1.9104 3.8832 0.6149
H 2.7941 -1.9578 -0.8016
C -0.8603 3.6697 0.4128
H 0.3987 3.5582 -1.3748
C 1.1203 -2.9767 1.0459
C 0.8097 -1.3799 -1.3544
H 0.8920 -3.1799 2.0920
H 0.5389 2.0746 0.9375
H -1.0481 -0.3347 0.9925
H -2.3977 1.6456 1.5873
C -0.8172 1.8558 -0.7479
H -1.1391 1.9824 2.7743
H -1.8624 1.5581 -0.8685
N 1.7275 -1.6545 0.9574
H -1.3037 3.7990 -1.8095
H -0.4887 -4.1685 0.2292
C -0.5291 2.1975 0.7374
H -0.9240 -2.5010 0.5651
H -0.2463 4.4421 0.8699
C -1.3314 1.5048 1.8111
H -0.0840 0.9189 -2.5417
H 1.8717 -3.7088 0.7324
H -0.7186 -2.7878 -1.8830
H 2.4320 -0.2811 -0.4303
C -0.1268 -3.1396 0.1795
N -0.9424 0.0986 1.9040
H -1.5438 -0.3942 2.5508
C 0.0794 0.8787 -1.4570
C -0.6313 3.3522 -1.0811
O -0.1887 -0.4289 -0.9849
C 0.1799 -2.7606 -1.2664
H 1.0975 -0.9700 1.3656
H 1.1228 -1.1792 -2.3869
C 2.0164 -1.2890 -0.4189
SMILES: NC[C@@H]1CC[C@H]1CO[C@@H]1CCCNC1